Tautomeric equilibria, calculated (gas phase, 298.15 K, ±0.018 eV)

| tautomer A | tautomer B | ΔH (A to B) (eV) | ΔG (A to B) (eV) |
| --- | --- | --- | --- |
| NCC1=NCC(=O)C=C1 | NCc1ccc(O)cn1 | -0.699 | -0.665 |